Computed proton affinities (gas phase, 298.15 K, ±1.8 kJ/mol):

CC(C)(Cl)CCO

| ion formed | atom | proton affinity (kJ/mol) |
| --- | --- | --- |
| CC(C)(Cl)CC[OH2+] | O | 825.5 |

CC(C)(Cl)CN

| ion formed | atom | proton affinity (kJ/mol) |
| --- | --- | --- |
| CC(C)(Cl)C[NH3+] | N | 911.5 |

CC(C)(Cl)CS

| ion formed | atom | proton affinity (kJ/mol) |
| --- | --- | --- |
| CC(C)(Cl)C[SH2+] | S | 795.6 |

CC(C)(F)CC(=O)O

| ion formed | atom | proton affinity (kJ/mol) |
| --- | --- | --- |
| CC(C)(F)CC(O)=[OH+] | O | 827.1 |
| CC(C)(F)CC(=O)[OH2+] | O | 751.5 |

CC(C)(F)CC(N)=O

| ion formed | atom | proton affinity (kJ/mol) |
| --- | --- | --- |
| CC(C)(F)CC(N)=[OH+] | O | 891.0 |

CC(C)(F)CCN

| ion formed | atom | proton affinity (kJ/mol) |
| --- | --- | --- |
| CC(C)(F)CC[NH3+] | N | 944.4 |

CC(C)(F)CCO

| ion formed | atom | proton affinity (kJ/mol) |
| --- | --- | --- |
| CC(C)(F)CC[OH2+] | O | 828.3 |